# Conformers (calculated, isolated molecules, atoms numbered as in the SMILES, hydrogens last, ±0.4 kJ/mol)

## Br[C@@H]1CC[C@H]1c1ccco1

conformer	shape	energy above the lowest (kJ/mol)
1	C4-C5-C6-C7 -131°	0.0
2	C4-C5-C6-C7 51°	6.6
3	C4-C5-C6-C7 -135°	11.1
4	C4-C5-C6-C7 -13°	11.9

## CC[C@@]1(CC(=O)[C@H]2CCNC2)CCC[C@](F)(C=O)S1

conformer	shape	energy above the lowest (kJ/mol)
1	C1-C2-C3-C4 -62°; C2-C3-C4-C5 -55°; C3-C4-C5-O6 83°; C4-C5-C7-C8 154°; C14-C15-C17-O18 120°; C2 on C3 axial; C4 on C3 equatorial; F16 on C15 axial; C17 on C15 equatorial	0.0
2	C1-C2-C3-C4 45°; C2-C3-C4-C5 54°; C3-C4-C5-O6 16°; C4-C5-C7-C8 -179°; C14-C15-C17-O18 121°; C2 on C3 axial; C4 on C3 equatorial; F16 on C15 axial; C17 on C15 equatorial	1.2
3	C1-C2-C3-C4 -69°; C2-C3-C4-C5 -174°; C3-C4-C5-O6 -41°; C4-C5-C7-C8 167°; C14-C15-C17-O18 -23°; C2 on C3 axial; C4 on C3 equatorial; F16 on C15 axial; C17 on C15 equatorial	5.7
4	C1-C2-C3-C4 -70°; C2-C3-C4-C5 -174°; C3-C4-C5-O6 -32°; C4-C5-C7-C8 168°; C14-C15-C17-O18 119°; C2 on C3 axial; C4 on C3 equatorial; F16 on C15 axial; C17 on C15 equatorial	8.1
5	C1-C2-C3-C4 58°; C2-C3-C4-C5 67°; C3-C4-C5-O6 -12°; C4-C5-C7-C8 173°; C14-C15-C17-O18 -27°	10.7